**Geometry, computed (gas phase, Å, at the energy minimum)**

30
C15H13ClO
H 0.67 -0.16 -0.39
C 3.89 2.95 -2.09
H 3.63 3.13 0.03
C 2.00 2.08 -0.86
C 2.12 1.79 -3.26
C -1.17 -1.70 1.02
H -0.15 -3.93 2.03
C 3.22 2.75 -0.89
O 0.26 0.93 -2.11
H -2.15 0.61 -1.32
H -0.21 -1.97 0.61
H 1.46 1.95 0.07
C -3.19 -0.40 0.95
C -1.92 -0.68 0.43
H 3.84 2.62 -4.21
C -1.43 0.10 -0.70
H -3.79 0.37 0.50
C -2.91 -2.10 2.64
H 4.83 3.48 -2.11
C -3.68 -1.10 2.05
C -0.82 -3.47 2.75
H -3.28 -2.64 3.50
C 1.46 1.59 -2.05
C -0.13 0.26 -0.99
C 3.33 2.47 -3.27
C -1.65 -2.40 2.12
H -1.44 -4.24 3.21
H -4.66 -0.87 2.44
H 1.68 1.40 -4.16
Cl 0.21 -2.81 4.06

Structure: ClCc1cccc(/C=C/Oc2ccccc2)c1

21
C5H11ClN2O2
H -2.18 0.42 0.97
N 1.92 1.07 -3.09
H -0.63 0.20 3.61
H 2.06 0.16 -3.51
C 0.11 -1.13 0.67
H -0.35 -1.92 0.08
H 0.96 -0.11 2.89
O 1.34 -1.20 -1.70
H -2.47 -1.33 0.88
H -2.62 -0.49 2.42
O 0.21 0.05 -0.21
Cl -0.83 0.99 -3.10
C 0.81 1.07 -2.24
H 0.74 1.98 -1.66
C -0.07 0.17 2.67
H 1.88 1.80 -3.79
C 0.83 -0.16 -1.36
C -2.06 -0.53 1.50
H -0.08 1.17 2.23
N -0.67 -0.83 1.80
H 1.12 -1.41 0.95

Structure: CN(C)COC(=O)[C@@H](N)Cl

41
C13H23BO4
H 0.58 2.47 -0.16
H -1.40 -2.42 -2.55
H 0.33 0.45 -3.14
H 2.03 0.30 -3.47
H -0.41 1.97 -1.51
C 0.33 1.62 -0.79
H 0.77 2.00 1.87
H 0.88 -1.86 -3.14
H 1.16 -1.65 -0.15
C 0.85 0.95 2.15
H -0.89 -1.93 1.16
C 0.49 -1.66 -1.01
O 0.64 0.12 1.08
O -1.91 -1.64 -2.76
O -0.02 0.67 3.28
C 1.58 1.17 -1.55
H 2.52 -0.37 2.60
H -2.23 -2.22 0.05
H -3.38 -0.28 0.82
C -2.34 -0.31 1.14
H 1.04 -0.60 4.57
B -1.68 -0.60 -1.90
C 1.27 -1.30 -2.28
C -0.72 -0.77 -0.65
H -2.20 1.54 0.00
H 2.05 2.06 -1.97
H -2.34 -0.44 2.22
C -0.32 0.54 0.07
H 2.85 1.32 3.07
H 2.30 0.74 -0.85
H -1.44 1.65 1.59
C 2.09 0.56 2.96
H 0.14 -2.69 -1.09
H 2.30 -1.64 -2.15
C 1.11 0.39 4.13
H -2.94 0.44 -2.92
H 1.21 1.14 4.92
C -1.57 -1.45 0.45
C 1.28 0.18 -2.68
C -1.62 0.99 0.74
O -2.37 0.55 -2.16

Structure: OB(O)[C@@]12CCCCC[C@@]1(O[C@@H]1CCO1)CCC2

41
C13H23BO4
H 3.74 0.86 -0.69
B -0.18 1.84 1.34
C -3.31 -0.18 -0.46
H 0.88 -2.58 2.35
O 0.53 2.61 0.47
H -0.99 0.83 -1.45
O 1.73 0.71 -2.63
H 3.33 2.07 -2.82
H -2.46 1.58 0.42
C -2.21 -0.95 -1.19
H 3.51 0.55 -3.74
H -1.95 0.27 2.67
C 1.09 -1.73 1.69
C 0.61 -0.39 2.30
C 2.01 -0.17 -1.52
C 0.07 -0.41 -0.05
H -0.32 -0.62 -2.14
H 0.97 2.03 -0.18
H -2.08 -1.93 -0.73
H -3.80 0.50 -1.16
C 3.13 1.00 -2.82
H 2.16 -1.71 1.53
H 1.47 0.25 2.50
C -0.35 0.26 1.27
H -2.54 -1.15 -2.20
O -0.76 2.48 2.41
C 3.49 0.23 -1.54
C -1.81 -0.07 1.64
H 0.10 -0.53 3.25
C 0.35 -1.86 0.36
C -2.86 0.62 0.76
O 1.36 0.20 -0.36
C -0.85 -0.24 -1.26
H 4.20 -0.58 -1.63
H 0.90 -2.42 -0.39
H -0.60 -2.38 0.51
H -3.73 0.87 1.36
H -0.57 3.41 2.39
H -1.98 -1.15 1.65
H -4.08 -0.90 -0.15
H 1.79 -1.20 -1.79

Structure: OB(O)[C@@]12CCCCC[C@]1(O[C@@H]1CCO1)CCC2

27
C10H14O2S
H 3.16 -2.99 2.31
C -3.69 1.30 -1.75
H -2.76 -0.57 -2.21
H 0.11 0.28 1.71
H 1.55 -2.14 0.49
C -0.62 0.91 -1.50
C 2.57 -0.89 1.97
C 0.26 -0.61 1.10
H 4.05 -1.55 0.46
H 0.67 2.48 -2.06
C -2.96 0.05 -1.33
O -3.63 2.36 -1.18
H -3.64 -0.52 -0.69
C -1.67 0.37 -0.58
H -1.89 1.09 0.20
C 3.96 -1.12 1.45
S -1.12 -1.19 0.20
H -4.92 1.92 -3.00
H -0.42 2.81 -0.59
H 4.71 -0.38 1.69
H 3.82 -1.83 3.55
O -4.46 1.09 -2.83
H -0.29 0.25 -2.28
C 1.42 -1.26 1.12
C 3.43 -1.98 2.55
C -0.09 2.13 -1.38
H 2.42 -0.01 2.59

Structure: C=C[C@@H](CC(=O)O)S/C=C/C1CC1

27
C10H14O2S
H 0.41 -2.60 -1.45
H 0.52 0.86 1.57
C -0.32 3.18 0.73
H -1.78 1.62 5.36
C 2.09 -2.80 -2.87
H -2.39 0.26 2.31
C -1.03 1.12 3.72
H 2.92 -2.18 -3.20
H 1.56 -0.09 -2.89
O -2.06 1.09 4.60
H 2.37 -3.75 -2.46
C 0.81 -2.69 -3.63
C -1.32 0.27 2.51
S -0.69 -0.53 0.02
C -1.06 2.07 0.80
H 0.71 3.19 1.05
C 0.36 0.13 -1.21
H -1.03 -0.75 2.76
H -2.09 2.08 0.48
C 0.98 -0.61 -2.14
H 0.20 -3.58 -3.73
H 0.45 1.21 -1.21
C 0.92 -2.08 -2.25
O -0.02 1.72 3.94
H -0.74 4.11 0.36
H 0.76 -2.01 -4.46
C -0.53 0.77 1.30

Structure: C=C[C@@H](CC(=O)O)S/C=C\C1CC1